Calculated positions (Å), relaxed molecules. Atoms in no particular order

atom,x (Å),y (Å),z (Å)
C1,0.407,0.834,-2.132
H2,2.906,1.588,1.617
C3,-0.013,-0.744,-0.168
C4,2.717,1.541,0.541
H5,-2.617,0.240,-0.582
H6,-1.462,-0.630,-3.324
H7,0.713,-1.473,-0.544
H8,0.290,1.177,0.780
C9,-1.085,-1.109,-2.418
C10,-0.452,-0.543,2.803
H11,1.520,0.339,2.757
H12,-0.344,-1.035,3.771
H13,-2.226,1.311,-1.929
C14,-1.084,-1.485,0.593
H15,-0.929,0.422,3.002
H16,1.300,0.268,-2.392
H17,-1.885,-1.732,-2.021
H18,-2.145,-1.915,2.342
C19,-0.625,-0.043,-1.421
C20,0.783,0.196,0.743
H21,-1.730,-2.131,0.013
O22,2.073,0.349,0.162
H23,2.124,2.417,0.255
C24,0.911,-0.341,2.161
H25,-0.033,1.232,-3.048
C26,-1.316,-1.372,1.903
C27,-1.822,0.828,-1.039
H28,-1.540,1.613,-0.337
H29,0.715,1.679,-1.517
H30,1.437,-1.297,2.111
H31,-0.255,-1.758,-2.701
H32,3.668,1.571,0.018

Bonds of each atom but hydrogen, with their lengths:
C1: H16 1.089, C19 1.530, H25 1.091, H29 1.090
C3: H7 1.095, C14 1.508, C19 1.561, C20 1.532
C4: H2 1.093, O22 1.407, H23 1.096, H32 1.086
C9: H6 1.092, H17 1.089, C19 1.530, H31 1.091
C10: H12 1.091, H15 1.095, C24 1.520, C26 1.498
C14: C3 1.508, H21 1.082, C26 1.335
C19: C1 1.530, C3 1.561, C9 1.530, C27 1.529
C20: C3 1.532, H8 1.099, O22 1.423, C24 1.522
O22: C4 1.407, C20 1.423
C24: C10 1.520, H11 1.090, C20 1.522, H30 1.092
C26: C10 1.498, C14 1.335, H18 1.084
C27: H5 1.089, H13 1.090, C19 1.529, H28 1.090

Double bond: C14=C26

SMILES: CO[C@@H]1CCC=C[C@H]1C(C)(C)C

Atoms in the order of the SMILES: C4, O22, C20, C24, C10, C26, C14, C3, C19, C27, C1, C9

---

atom,x (Å),y (Å),z (Å)
O1,0.000,-0.783,3.005
C2,1.662,-0.120,-2.499
P3,-0.873,0.269,2.498
O4,-1.546,-0.136,1.102
H5,-2.288,-0.086,4.024
S6,0.959,1.107,-3.636
O7,0.629,0.924,-0.191
H8,0.197,-1.573,-2.027
O9,-0.281,1.689,2.252
H10,2.156,-0.861,-3.120
C11,0.216,-0.170,-0.556
H12,2.395,0.361,-1.862
H13,-1.530,-1.426,-0.451
H14,0.657,1.993,-2.680
H15,-0.291,-1.743,0.788
N16,0.695,-0.783,-1.658
O17,-2.112,0.623,3.399
C18,-0.815,-0.965,0.228
H19,0.167,1.683,1.382

Bonds of each atom but hydrogen, with their lengths:
O1: P3 1.458
C2: S6 1.815, H10 1.086, H12 1.084, N16 1.443
P3: O1 1.458, O4 1.602, O9 1.558, O17 1.572
O4: P3 1.602, C18 1.409
S6: C2 1.815, H14 1.338
O7: C11 1.225
O9: P3 1.558, H19 0.979
C11: O7 1.225, N16 1.349, C18 1.520
N16: C2 1.443, H8 1.004, C11 1.349
O17: P3 1.572, H5 0.961
C18: O4 1.409, C11 1.520, H13 1.088, H15 1.092

Double bonds: O1=P3, O7=C11

SMILES: O=C(COP(=O)(O)O)NCS

Atoms in the order of the SMILES: O7, C11, C18, O4, P3, O1, O9, O17, N16, C2, S6

---

atom,x (Å),y (Å),z (Å)
H1,2.234,2.156,0.661
H2,0.507,-0.649,-1.501
H3,-0.853,-2.706,0.642
C4,1.922,1.680,-0.273
H5,2.138,0.609,-0.203
N6,-0.291,-0.797,1.478
H7,-1.123,0.962,-2.006
H8,2.482,2.103,-1.100
H9,-1.260,1.783,0.331
H10,0.593,-2.669,1.660
C11,-0.344,-0.157,0.379
N12,-1.417,0.001,-1.892
C13,-0.268,1.353,0.478
C14,-0.402,-2.245,1.521
H15,-0.747,-1.756,-1.013
C16,-0.476,-0.705,-1.031
H17,0.081,1.617,1.478
H18,-0.991,-2.513,2.395
H19,-2.340,0.011,-1.479
O20,0.553,1.919,-0.525

Bonds of each atom but hydrogen, with their lengths:
C4: H1 1.094, H5 1.095, H8 1.085, O20 1.412
N6: C11 1.273, C14 1.453
C11: N6 1.273, C13 1.515, C16 1.518
N12: H7 1.011, C16 1.458, H19 1.011
C13: H9 1.091, C11 1.515, H17 1.092, O20 1.414
C14: H3 1.090, N6 1.453, H10 1.090, H18 1.087
C16: H2 1.091, C11 1.518, N12 1.458, H15 1.086
O20: C4 1.412, C13 1.414

Double bond: N6=C11

SMILES: C/N=C(\CN)COC

Atoms in the order of the SMILES: C14, N6, C11, C16, N12, C13, O20, C4

---

atom,x (Å),y (Å),z (Å)
C1,-0.644,-1.212,0.305
C2,1.240,-2.502,-0.704
H3,-0.048,1.038,-1.038
H4,0.966,1.849,0.121
C5,0.272,-0.086,0.799
H6,-2.237,-0.203,0.766
C7,2.142,-1.604,0.090
H8,-0.422,3.953,-0.247
H9,1.721,-2.764,-1.647
H10,-0.837,-2.564,-1.332
H11,2.423,0.084,1.291
O12,-1.807,1.733,1.426
H13,3.195,-1.857,0.129
O14,-1.960,-0.763,0.034
C15,1.711,-0.525,0.747
C16,-1.095,2.061,0.499
H17,1.100,-3.443,-0.164
H18,-0.005,-1.070,-1.730
H19,-1.561,3.120,-1.291
C20,-1.327,3.346,-0.250
H21,-0.666,-1.984,1.086
C22,-0.109,-1.843,-0.964
H23,-2.148,3.895,0.201
H24,0.018,0.121,1.843
C25,0.074,1.222,0.032

Bonds of each atom but hydrogen, with their lengths:
C1: C5 1.533, O14 1.417, H21 1.098, C22 1.515
C2: C7 1.500, H9 1.091, H17 1.094, C22 1.524
C5: C1 1.533, C15 1.505, H24 1.094, C25 1.529
C7: C2 1.500, H13 1.084, C15 1.335
O12: C16 1.214
O14: C1 1.417, H6 0.962
C15: C5 1.505, C7 1.335, H11 1.083
C16: O12 1.214, C20 1.505, C25 1.513
C20: H8 1.090, C16 1.505, H19 1.091, H23 1.086
C22: C1 1.515, C2 1.524, H10 1.089, H18 1.093
C25: H3 1.093, H4 1.094, C5 1.529, C16 1.513

Double bonds: C7=C15, O12=C16

SMILES: CC(=O)C[C@@H]1C=CCC[C@@H]1O

Atoms in the order of the SMILES: C20, C16, O12, C25, C5, C15, C7, C2, C22, C1, O14